## Oxidation of the C(=O)-H group with hydrogen peroxide with OO by substituent, calculated (isolated molecules, 298.15 K, ±0.5 kcal/mol)

substituent: molecule | product | reaction enthalpy (kcal/mol)
- propynyl: CC#CC(C=O)CS | CC#CC(CS)C(=O)O + O | -87.4
- dimethylamino: CN(C)C(C=O)CS | CN(C)C(CS)C(=O)O + O | -87.9
- 4-nitrophenyl: O=CC(CS)c1ccc([N+](=O)[O-])cc1 | O=C(O)C(CS)c1ccc([N+](=O)[O-])cc1 + O | -88.1
- aminomethyl: NCC(C=O)CS | NCC(CS)C(=O)O + O | -88.8
- 2-thienyl: O=CC(CS)c1cccs1 | O=C(O)C(CS)c1cccs1 + O | -87.7
- H: O=CCCS | O=C(O)CCS + O | -88.8
- isopropyl: CC(C)C(C=O)CS | CC(C)C(CS)C(=O)O + O | -87.9